## Computed torsional energies (isolated molecules, the rest relaxed at each angle, atoms numbered as in the SMILES, hydrogens last, machine-learned potential, ±0.004 eV)

### N=C(Br)Cc1ccccc1

N1-C2-C4-C5 angle (degrees)	torsional energy (eV)
0	0.000
30	0.052
60	0.135
90	0.104
120	0.079
150	0.137
180	0.197
210	0.137
240	0.079
270	0.104
300	0.135
330	0.052

### C=CC[C@H]1C=C[C@@H](F)C=C1

C2-C3-C4-C5 angle (degrees)	torsional energy (eV)
0	0.238
30	0.114
60	0.000
90	0.063
120	0.152
150	0.071
180	0.027
210	0.128
240	0.198
270	0.078
300	0.016
330	0.135

### CCC=O

C1-C2-C3-O4 angle (degrees)	torsional energy (eV)
0	0.000
30	0.042
60	0.087
90	0.065
120	0.043
150	0.057
180	0.076
210	0.057
240	0.043
270	0.065
300	0.087
330	0.042

### NCC(Cl)Cl

N1-C2-C3-Cl4 angle (degrees)	torsional energy (eV)
0	0.271
30	0.135
60	0.000
90	0.114
120	0.242
150	0.108
180	0.018
210	0.108
240	0.242
270	0.114
300	0.000
330	0.135

### CSc1ccnc(O)c1

C1-S2-C3-C4 angle (degrees)	torsional energy (eV)
0	0.024
30	0.058
60	0.115
90	0.143
120	0.122
150	0.051
180	0.000
210	0.051
240	0.122
270	0.143
300	0.115
330	0.058